Conformers of CC#C/C=C(/OC(C)=O)C1CC1 (calculated, gas phase, atoms numbered as in the SMILES, hydrogens last, ±0.4 kJ/mol)

conformer  shape                                                     relative energy (kJ/mol)
1          C4-C5-O6-C7 -125°; C5-O6-C7-C8 -174°; C4-C5-C10-C11 -50°  0.00
2          C4-C5-O6-C7 116°; C5-O6-C7-C8 177°; C4-C5-C10-C11 -38°    4.49
3          C4-C5-O6-C7 97°; C5-O6-C7-C8 177°; C4-C5-C10-C11 -144°    5.62
4          C4-C5-O6-C7 86°; C5-O6-C7-C8 -4°; C4-C5-C10-C11 -152°     8.63
5          C4-C5-O6-C7 74°; C5-O6-C7-C8 0°; C4-C5-C10-C11 -114°      25.50